Conformers of O=C(Nc1cncs1)[C@H]1CCC[C@@H](C(F)(F)C(=O)O)C1, computed (gas phase, atoms numbered as in the SMILES, hydrogens last, ±0.1 kcal/mol):

| conformer | shape | ΔE (kcal/mol) |
| --- | --- | --- |
| 1 | O1-C2-N3-C4 0°; C2-N3-C4-C5 179°; O1-C2-C9-C10 -69°; C12-C13-C14-F15 62°; C13-C14-C17-O18 34°; C2 on C9 equatorial; C14 on C13 equatorial | 0.00 |
| 2 | O1-C2-N3-C4 -1°; C2-N3-C4-C5 -180°; O1-C2-C9-C10 -54°; C12-C13-C14-F15 -180°; C13-C14-C17-O18 -44°; C2 on C9 equatorial; C14 on C13 equatorial | 0.16 |
| 3 | O1-C2-N3-C4 0°; C2-N3-C4-C5 180°; O1-C2-C9-C10 120°; C12-C13-C14-F15 59°; C13-C14-C17-O18 -116°; C2 on C9 equatorial; C14 on C13 equatorial | 1.39 |
| 4 | O1-C2-N3-C4 2°; C2-N3-C4-C5 -3°; O1-C2-C9-C10 -74°; C12-C13-C14-F15 -56°; C13-C14-C17-O18 29°; C2 on C9 equatorial; C14 on C13 equatorial | 1.87 |